Tautomeric equilibria, computed (gas phase, 298.15 K, ±3 kJ/mol):

tautomer A,tautomer B,ΔH (A to B) (kJ/mol),ΔG (A to B) (kJ/mol)
CC(=O)C#CCCC(=O)Sc1n[nH]nc1C#N,C=C(O)C#CCCC(=O)Sc1[nH]nnc1C#N,44.7,48.8
CC(=O)C#CCCC(=O)Sc1n[nH]nc1C#N,C=C(O)C#CCCC(=O)Sc1n[nH]nc1C#N,27.9,32.9
CC(=O)C#CCCC(=O)Sc1n[nH]nc1C#N,C=C(O)C#CCCC(=O)Sc1nn[nH]c1C#N,63.7,64.0
CC(=O)C#CCCC(=O)Sc1n[nH]nc1C#N,C=C(O)C#CCC=C(O)Sc1nn[nH]c1C#N,128.4,129.6
CSC1CCCC(OC(C)=O)O1,C=C(O)OC1CCCC(SC)O1,105.3,106.7